**Conformers (computed, isolated molecules, atoms numbered as in the SMILES, hydrogens last, from a machine-learned potential, ±0.4 kJ/mol)**

**O=C(Br)c1nonc1Oc1cnccn1**

{"conformer": "1", "shape": "O1-C2-C4-N5 -170°; N7-C8-O9-C10 -123°; C8-O9-C10-C11 -171°", "relative_energy_kj_per_mol": 0.0}
{"conformer": "2", "shape": "O1-C2-C4-N5 41°; N7-C8-O9-C10 -132°; C8-O9-C10-C11 -179°", "relative_energy_kj_per_mol": 6.0}

**O=C(C#CB(O)O)c1cnoc1**

{"conformer": "1", "shape": "C4-B5-O6-H13 -179°; C4-B5-O7-H14 1°; O1-C2-C8-C9 1°", "relative_energy_kj_per_mol": 0.0}
{"conformer": "2", "shape": "C4-B5-O6-H13 1°; C4-B5-O7-H14 -179°; O1-C2-C8-C9 -179°", "relative_energy_kj_per_mol": 3.6}
{"conformer": "3", "shape": "C4-B5-O6-H13 -179°; C4-B5-O7-H14 179°; O1-C2-C8-C9 -179°", "relative_energy_kj_per_mol": 18.4}

**O=C(C#C[C@@]12CCCCN[C@@H]1NCC2)c1cnncn1**

{"conformer": "1", "shape": "O1-C2-C15-C16 1°", "relative_energy_kj_per_mol": 0.0}
{"conformer": "2", "shape": "O1-C2-C15-C16 -1°", "relative_energy_kj_per_mol": 2.1}
{"conformer": "3", "shape": "O1-C2-C15-C16 3°", "relative_energy_kj_per_mol": 10.0}
{"conformer": "4", "shape": "O1-C2-C15-C16 -180°", "relative_energy_kj_per_mol": 13.4}
{"conformer": "5", "shape": "O1-C2-C15-C16 1°", "relative_energy_kj_per_mol": 18.5}

**O=C(C#C[C@@]12CCCCN[C@H]1NCC2)c1cnncn1**

{"conformer": "1", "shape": "O1-C2-C15-C16 -1°", "relative_energy_kj_per_mol": 0.0}
{"conformer": "2", "shape": "O1-C2-C15-C16 -3°", "relative_energy_kj_per_mol": 0.3}
{"conformer": "3", "shape": "O1-C2-C15-C16 -2°", "relative_energy_kj_per_mol": 5.5}
{"conformer": "4", "shape": "O1-C2-C15-C16 171°", "relative_energy_kj_per_mol": 7.6}

**O=C(C#COc1nnnn1C(F)F)Oc1cn[nH]n1**

{"conformer": "1", "shape": "C4-O5-C6-N7 -1°; N9-N10-C11-F12 -122°; O1-C2-O14-C15 1°; C2-O14-C15-C16 -3°", "relative_energy_kj_per_mol": 0.0}
{"conformer": "2", "shape": "C4-O5-C6-N7 -5°; N9-N10-C11-F12 -120°; O1-C2-O14-C15 -1°; C2-O14-C15-C16 -6°", "relative_energy_kj_per_mol": 0.3}
{"conformer": "3", "shape": "C4-O5-C6-N7 2°; N9-N10-C11-F12 -121°; O1-C2-O14-C15 0°; C2-O14-C15-C16 3°", "relative_energy_kj_per_mol": 0.3}
{"conformer": "4", "shape": "C4-O5-C6-N7 -2°; N9-N10-C11-F12 119°; O1-C2-O14-C15 0°; C2-O14-C15-C16 4°", "relative_energy_kj_per_mol": 3.4}

**O=C(C#Cc1cccc2ccc(CO)cc12)n1nnc(F)n1**

{"conformer": "1", "shape": "C11-C12-C13-O14 -37°; C12-C13-O14-H30 177°; O1-C2-N17-N18 180°", "relative_energy_kj_per_mol": 0.0}
{"conformer": "2", "shape": "C11-C12-C13-O14 -39°; C12-C13-O14-H30 174°; O1-C2-N17-N18 -1°", "relative_energy_kj_per_mol": 3.4}
{"conformer": "3", "shape": "C11-C12-C13-O14 -39°; C12-C13-O14-H30 172°; O1-C2-N17-N18 -179°", "relative_energy_kj_per_mol": 5.7}
{"conformer": "4", "shape": "C11-C12-C13-O14 -180°; C12-C13-O14-H30 -180°; O1-C2-N17-N18 179°", "relative_energy_kj_per_mol": 5.8}